Calculated conformers (gas phase, atoms numbered as in the SMILES, hydrogens last, ±0.1 kcal/mol)

**CSc1cc(NN)cnc1OC(F)(F)F**

conformer	shape	ΔE (kcal/mol)
1	C1-S2-C3-C4 123°; C4-C5-N6-N7 160°; C5-N6-N7-H21 -35°; N9-C10-O11-C12 3°; C10-O11-C12-F13 60°	0.00
2	C1-S2-C3-C4 -122°; C4-C5-N6-N7 158°; C5-N6-N7-H21 -35°; N9-C10-O11-C12 -5°; C10-O11-C12-F13 -178°	0.03
3	C1-S2-C3-C4 -124°; C4-C5-N6-N7 -28°; C5-N6-N7-H21 85°; N9-C10-O11-C12 -9°; C10-O11-C12-F13 -57°	0.14
4	C1-S2-C3-C4 124°; C4-C5-N6-N7 -161°; C5-N6-N7-H21 -147°; N9-C10-O11-C12 -6°; C10-O11-C12-F13 -59°	0.68

**C=C[C@H](S/C=C/CN)C(F)F**

conformer	shape	ΔE (kcal/mol)
1	C1-C2-C3-S4 -113°; C2-C3-S4-C5 -50°; C3-S4-C5-C6 135°; C5-C6-C7-N8 120°; C6-C7-N8-H20 64°	0.00
2	C1-C2-C3-S4 -9°; C2-C3-S4-C5 158°; C3-S4-C5-C6 148°; C5-C6-C7-N8 11°; C6-C7-N8-H20 -174°	0.34
3	C1-C2-C3-S4 -120°; C2-C3-S4-C5 160°; C3-S4-C5-C6 -131°; C5-C6-C7-N8 -120°; C6-C7-N8-H20 -64°	0.51
4	C1-C2-C3-S4 -114°; C2-C3-S4-C5 73°; C3-S4-C5-C6 -174°; C5-C6-C7-N8 9°; C6-C7-N8-H20 -171°	0.75
5	C1-C2-C3-S4 -118°; C2-C3-S4-C5 164°; C3-S4-C5-C6 -179°; C5-C6-C7-N8 1°; C6-C7-N8-H20 59°	1.05

**CC(=O)O[C@H](C#N)CC1CCC1**

conformer	shape	ΔE (kcal/mol)
1	C1-C2-O4-C5 -179°; C2-O4-C5-C6 -152°; O4-C5-C8-C9 -177°; C5-C8-C9-C10 65°	0.00
2	C1-C2-O4-C5 179°; C2-O4-C5-C6 -77°; O4-C5-C8-C9 -178°; C5-C8-C9-C10 171°	0.20
3	C1-C2-O4-C5 -177°; C2-O4-C5-C6 -156°; O4-C5-C8-C9 56°; C5-C8-C9-C10 -179°	0.26
4	C1-C2-O4-C5 179°; C2-O4-C5-C6 -78°; O4-C5-C8-C9 62°; C5-C8-C9-C10 -178°	0.62
5	C1-C2-O4-C5 -180°; C2-O4-C5-C6 -151°; O4-C5-C8-C9 57°; C5-C8-C9-C10 75°	0.70

**CC(=O)[C@H]1CCN(c2ccccc2)C1**

conformer	shape	ΔE (kcal/mol)
1	C1-C2-C4-C5 -169°; C6-N7-C8-C9 22°	0.00
2	C1-C2-C4-C5 59°; C6-N7-C8-C9 -19°	0.55
3	C1-C2-C4-C5 -175°; C6-N7-C8-C9 -8°	0.56
4	C1-C2-C4-C5 -60°; C6-N7-C8-C9 -166°	0.95

**C[S@](=O)C=C=CCC(=O)O**

conformer	shape	ΔE (kcal/mol)
1	C1-S2-C4-C5 121°; C5-C6-C7-C8 110°; C6-C7-C8-O9 135°; C7-C8-O10-H18 3°; hydrogen bond O10-H···O3 1.83 Å	0.00
2	C1-S2-C4-C5 -120°; C5-C6-C7-C8 -132°; C6-C7-C8-O9 -11°; C7-C8-O10-H18 179°	2.48
3	C1-S2-C4-C5 -23°; C5-C6-C7-C8 -110°; C6-C7-C8-O9 6°; C7-C8-O10-H18 -179°	2.58
4	C1-S2-C4-C5 -121°; C5-C6-C7-C8 -134°; C6-C7-C8-O9 -12°; C7-C8-O10-H18 179°	2.97

**C#CC[C@H](C=C)O/C=C\c1ccc(OC)cc1**

conformer	shape	ΔE (kcal/mol)
1	C2-C3-C4-C5 -63°; C3-C4-C5-C6 -115°; C3-C4-O7-C8 -159°; C4-O7-C8-C9 -171°; C8-C9-C10-C11 -180°	0.00
2	C2-C3-C4-C5 -65°; C3-C4-C5-C6 -124°; C3-C4-O7-C8 -77°; C4-O7-C8-C9 156°; C8-C9-C10-C11 -175°	0.45
3	C2-C3-C4-C5 -174°; C3-C4-C5-C6 -111°; C3-C4-O7-C8 -162°; C4-O7-C8-C9 -179°; C8-C9-C10-C11 173°	0.61
4	C2-C3-C4-C5 -179°; C3-C4-C5-C6 118°; C3-C4-O7-C8 -169°; C4-O7-C8-C9 167°; C8-C9-C10-C11 -5°	0.66
5	C2-C3-C4-C5 -178°; C3-C4-C5-C6 118°; C3-C4-O7-C8 -170°; C4-O7-C8-C9 173°; C8-C9-C10-C11 172°	0.71